# Conformers, computed (gas phase, atoms numbered as in the SMILES, hydrogens last, ±0.1 kcal/mol)

## C=C(/C=C/[Si](C)(C)C)OC(F)(F)F

conformer	shape	relative energy (kcal/mol)
1	C1-C2-C3-C4 180°; C3-C4-Si5-C6 -1°; C1-C2-O9-C10 0°; C2-O9-C10-F11 -180°	0.00
2	C1-C2-C3-C4 180°; C3-C4-Si5-C6 56°; C1-C2-O9-C10 77°; C2-O9-C10-F11 171°	1.70
3	C1-C2-C3-C4 25°; C3-C4-Si5-C6 120°; C1-C2-O9-C10 0°; C2-O9-C10-F11 180°	2.60
4	C1-C2-C3-C4 -35°; C3-C4-Si5-C6 122°; C1-C2-O9-C10 118°; C2-O9-C10-F11 -52°	3.03
5	C1-C2-C3-C4 28°; C3-C4-Si5-C6 -118°; C1-C2-O9-C10 77°; C2-O9-C10-F11 172°	3.24

## C=C(/C=C\[Si](C)(C)C)OC(F)(F)F

conformer	shape	relative energy (kcal/mol)
1	C1-C2-C3-C4 180°; C3-C4-Si5-C6 -180°; C1-C2-O9-C10 0°; C2-O9-C10-F11 -180°	0.00
2	C1-C2-C3-C4 49°; C3-C4-Si5-C6 153°; C1-C2-O9-C10 3°; C2-O9-C10-F11 179°	2.62
3	C1-C2-C3-C4 46°; C3-C4-Si5-C6 151°; C1-C2-O9-C10 -128°; C2-O9-C10-F11 49°	2.70

## CS[C@@H]1CCC[C@H](OC(C)=O)O1

conformer	shape	relative energy (kcal/mol)
1	C1-S2-C3-C4 -174°; C6-C7-O8-C9 163°; C7-O8-C9-C10 176°; S2 on C3 equatorial; O8 on C7 equatorial	0.00
2	C1-S2-C3-C4 -176°; C6-C7-O8-C9 86°; C7-O8-C9-C10 178°; S2 on C3 equatorial; O8 on C7 equatorial	1.39
3	C1-S2-C3-C4 62°; C6-C7-O8-C9 157°; C7-O8-C9-C10 174°; S2 on C3 equatorial; O8 on C7 equatorial	1.50
4	C1-S2-C3-C4 63°; C6-C7-O8-C9 86°; C7-O8-C9-C10 178°; S2 on C3 equatorial; O8 on C7 equatorial	2.29
5	C1-S2-C3-C4 -76°; C6-C7-O8-C9 157°; C7-O8-C9-C10 175°; S2 on C3 equatorial; O8 on C7 equatorial	3.49

## C=C[C@@H]1C[C@@H](C(F)(F)F)OC1=O

conformer	shape	relative energy (kcal/mol)
1	C1-C2-C3-C4 -17°; C4-C5-C6-F7 -65°	0.00
2	C1-C2-C3-C4 116°; C4-C5-C6-F7 179°	1.03
3	C1-C2-C3-C4 116°; C4-C5-C6-F7 54°	1.18
4	C1-C2-C3-C4 -129°; C4-C5-C6-F7 -180°	1.71

## C=C[C@@H]1C[C@H](C(F)(F)F)OC1=O

conformer	shape	relative energy (kcal/mol)
1	C1-C2-C3-C4 -15°; C4-C5-C6-F7 62°	0.00
2	C1-C2-C3-C4 -119°; C4-C5-C6-F7 -179°	0.36
3	C1-C2-C3-C4 -127°; C4-C5-C6-F7 63°	1.04
4	C1-C2-C3-C4 115°; C4-C5-C6-F7 -179°	1.29
5	C1-C2-C3-C4 -13°; C4-C5-C6-F7 -178°	1.35

## CNCc1c([Si](C)(C)C)c(CN)c(Nc2ccc[nH]2)c2[nH]ncc12

conformer	shape	relative energy (kcal/mol)
1	C1-N2-C3-C4 -64°; N2-C3-C4-C5 -75°; C4-C5-Si6-C7 -1°; C5-C10-C11-N12 116°; C10-C11-N12-H42 -59°; hydrogen bond N14-H···N12 2.05 Å	0.00
2	C1-N2-C3-C4 -177°; N2-C3-C4-C5 116°; C4-C5-Si6-C7 -146°; C5-C10-C11-N12 -121°; C10-C11-N12-H42 179°; hydrogen bond N14-H···N12 2.05 Å	0.57
3	C1-N2-C3-C4 -65°; N2-C3-C4-C5 122°; C4-C5-Si6-C7 -6°; C5-C10-C11-N12 -118°; C10-C11-N12-H42 177°; hydrogen bond N14-H···N12 2.04 Å	0.98
4	C1-N2-C3-C4 -176°; N2-C3-C4-C5 116°; C4-C5-Si6-C7 -157°; C5-C10-C11-N12 51°; C10-C11-N12-H42 178°	3.58
5	C1-N2-C3-C4 -175°; N2-C3-C4-C5 111°; C4-C5-Si6-C7 65°; C5-C10-C11-N12 95°; C10-C11-N12-H42 -61°	4.16